**Reaction enthalpies from bond strengths (computed, gas phase, 298.15 K, bond dissociation enthalpies in kJ/mol, ±2 kJ/mol)**

CC#CC1C=N1 + ClCl → ClC1C=N1 + CC#CCl: ΔH -50.4 kJ/mol
  broken: C-C in CC#CC1C=N1 536.3, Cl-Cl in ClCl 242.0
  formed: C-Cl in ClC1C=N1 369.9, C-Cl in CC#CCl 458.8

CC(=O)OC1C=N1 + ClCl → ClC1C=N1 + CC(=O)OCl: ΔH 68.0 kJ/mol
  broken: C-O in CC(=O)OC1C=N1 392.6, Cl-Cl in ClCl 242.0
  formed: C-Cl in ClC1C=N1 369.9, O-Cl in CC(=O)OCl 196.7